**Reaction energies (calculated, isolated molecules, 298.15 K, ±3 kJ/mol)**

reaction: type; reaction enthalpy (kJ/mol); Gibbs energy of reaction (kJ/mol)
- CC(C)(C)c1ccncc1OCCl + Cl ⇌ COc1cnccc1C(C)(C)C + ClCl: reverse of the chlorination of a saturated carbon; 124; 121
- C=C(C)CC(=O)S(C)=O + O ⇌ C=C(C)CC(=O)SC + OO: reverse of the oxidation of the sulfur atom with hydrogen peroxide; 174; 166